Calculated vibrations (gas phase, harmonic)

ONc1cc(F)nc2ccccc12, C9H7FN2O:

Harmonic vibrations (cm^-1): 94, 122, 180, 193, 205, 284, 320, 341, 394, 440, 450, 516, 542, 547, 610, 638, 664, 698, 759, 774, 792, 816, 867, 880, 907, 971, 1003, 1014, 1048, 1053, 1118, 1154, 1184, 1193, 1262, 1293, 1365, 1386, 1410, 1433, 1458, 1485, 1511, 1562, 1635, 1657, 1676, 3184, 3193, 3206, 3215, 3256, 3534, 3820
Zero-point energy: 390.7 kJ/mol
Entropy at 298.15 K (vibrations below 60 cm^-1 counted as 60): 409.5 J/(mol K)
Rotational constants (GHz): 1.094, 0.753, 0.447

ONc1cc(NCc2nnno2)cc(COc2cnccn2)n1, C12H12N8O3:

Harmonic vibrations (cm^-1): 15, 27, 29, 39, 51, 90, 95, 121, 140, 153, 168, 204, 219, 250, 252, 285, 305, 344, 362, 391, 434, 468, 482, 488, 527, 544, 559, 573, 609, 628, 644, 657, 665, 677, 697, 728, 765, 768, 771, 827, 842, 854, 857, 859, 939, 954, 967, 984, 991, 1006, 1018, 1025, 1037, 1040, 1058, 1078, 1083, 1097, 1140, 1186, 1218, 1232, 1240, 1265, 1283, 1310, 1320, 1350, 1364, 1380, 1388, 1401, 1420, 1438, 1442, 1448, 1473, 1486, 1492, 1506, 1514, 1549, 1585, 1587, 1631, 1636, 1662, 3078, 3092, 3127, 3159, 3191, 3192, 3210, 3214, 3218, 3537, 3619, 3823
Zero-point energy: 682.7 kJ/mol
Entropy at 298.15 K (vibrations below 60 cm^-1 counted as 60): 600.1 J/(mol K)
Rotational constants (GHz): 0.329, 0.217, 0.151

ONc1cc(O)cc2c1CCCC2, C10H13NO2:

Harmonic vibrations (cm^-1): 83, 87, 150, 192, 206, 223, 264, 307, 332, 342, 348, 385, 416, 455, 489, 524, 571, 586, 621, 668, 711, 757, 814, 841, 855, 864, 886, 924, 938, 976, 1020, 1050, 1082, 1101, 1106, 1159, 1166, 1191, 1204, 1221, 1248, 1282, 1309, 1317, 1361, 1375, 1377, 1384, 1394, 1404, 1472, 1482, 1492, 1496, 1505, 1508, 1535, 1650, 1674, 2980, 3019, 3025, 3031, 3054, 3075, 3085, 3087, 3192, 3206, 3513, 3828, 3844
Zero-point energy: 576.1 kJ/mol
Entropy at 298.15 K (vibrations below 60 cm^-1 counted as 60): 436.2 J/(mol K)
Rotational constants (GHz): 1.057, 0.690, 0.427

ONc1cc(OCCCC2CCCCC2)on1, C12H20N2O3:

Harmonic vibrations (cm^-1): 12, 31, 39, 73, 80, 105, 126, 151, 175, 199, 237, 269, 301, 325, 346, 347, 407, 417, 433, 439, 445, 494, 528, 541, 631, 685, 710, 735, 767, 788, 800, 838, 851, 874, 900, 904, 924, 931, 946, 961, 978, 1008, 1025, 1041, 1054, 1057, 1072, 1079, 1103, 1106, 1129, 1144, 1180, 1199, 1212, 1233, 1261, 1290, 1295, 1298, 1313, 1334, 1344, 1351, 1372, 1381, 1387, 1388, 1391, 1393, 1404, 1416, 1427, 1442, 1481, 1483, 1488, 1492, 1493, 1497, 1510, 1518, 1531, 1582, 1662, 2996, 3000, 3008, 3014, 3017, 3020, 3022, 3024, 3043, 3052, 3060, 3072, 3074, 3077, 3079, 3086, 3096, 3304, 3510, 3828
Zero-point energy: 843.3 kJ/mol
Entropy at 298.15 K (vibrations below 60 cm^-1 counted as 60): 544.7 J/(mol K)
Rotational constants (GHz): 0.774, 0.213, 0.194

ONc1cc2c(cc1Oc1nnns1)CCCC2, C11H12N4O2S:

Harmonic vibrations (cm^-1): 26, 40, 44, 73, 93, 131, 172, 205, 226, 234, 295, 318, 321, 329, 355, 385, 434, 441, 471, 547, 555, 577, 583, 611, 639, 653, 673, 699, 726, 744, 751, 819, 832, 877, 890, 894, 910, 937, 939, 970, 983, 1056, 1089, 1092, 1108, 1134, 1161, 1178, 1203, 1221, 1252, 1256, 1281, 1289, 1306, 1316, 1350, 1354, 1375, 1383, 1394, 1402, 1454, 1480, 1484, 1489, 1498, 1502, 1507, 1543, 1634, 1670, 3019, 3019, 3027, 3033, 3072, 3077, 3089, 3091, 3184, 3209, 3512, 3822
Zero-point energy: 604.2 kJ/mol
Entropy at 298.15 K (vibrations below 60 cm^-1 counted as 60): 524.1 J/(mol K)
Rotational constants (GHz): 0.706, 0.237, 0.199

ONc1cc[nH]c1COc1cc(C[C@H]2CCCC[C@H](Cl)C2)cnn1, C17H23ClN4O2:

Harmonic vibrations (cm^-1): 13, 20, 24, 28, 34, 51, 75, 101, 115, 136, 151, 158, 175, 208, 228, 231, 246, 284, 287, 305, 321, 332, 352, 362, 408, 425, 427, 442, 461, 488, 526, 540, 585, 597, 617, 666, 679, 689, 721, 737, 740, 761, 769, 797, 809, 821, 852, 858, 868, 885, 894, 909, 919, 920, 932, 936, 961, 976, 1013, 1017, 1028, 1033, 1048, 1063, 1072, 1078, 1105, 1120, 1127, 1148, 1157, 1182, 1187, 1197, 1203, 1239, 1256, 1263, 1270, 1278, 1292, 1299, 1309, 1324, 1336, 1343, 1348, 1363, 1371, 1376, 1388, 1392, 1397, 1399, 1404, 1413, 1435, 1442, 1465, 1482, 1485, 1490, 1492, 1496, 1497, 1499, 1500, 1505, 1530, 1587, 1618, 1658, 3012, 3016, 3020, 3023, 3029, 3034, 3039, 3067, 3070, 3073, 3078, 3079, 3084, 3092, 3103, 3146, 3176, 3200, 3256, 3276, 3507, 3616, 3830
Zero-point energy: 1032.9 kJ/mol
Entropy at 298.15 K (vibrations below 60 cm^-1 counted as 60): 660.6 J/(mol K)
Rotational constants (GHz): 0.684, 0.064, 0.063